Reaction energies, calculated (isolated molecules, 298.15 K, machine-learned potential, ±0.7 kcal/mol)

reaction	ΔH (kcal/mol)
C(=COc1ccccc1)CC1CO1 + ClCl → ClC1OC1CC=COc1ccccc1 + Cl	-31.1
C(=COc1ccccc1)CC1CO1 + O → OC(COc1ccccc1)CC1CO1	-11.3
C(=COc1ccccc1)CC1CO1 + C → CC1CO1 + CC=COc1ccccc1	2.4
C(=COc1ccccc1)CC1CO1 + BrBr → BrC(CC1CO1)C(Br)Oc1ccccc1	-27.5
C(=Cc1ccccc1)CC1CC1 + O → OC(Cc1ccccc1)CC1CC1	-9.7
C(=Cc1ccccc1)CC1CC1 + [H][H] → c1ccc(CCCC2CC2)cc1	-26.3
C(=Cc1ccccc1)CC1CC1 + ClCl → Clc1ccccc1C=CCC1CC1 + Cl	-29.1
C(=Cc1ccccc1)CC1CC1 + ClCl → ClC(C=Cc1ccccc1)C1CC1 + Cl	-30.9
C=C(C)C=CCCl + O → C=C(C)CC(O)CCl	-8.1
C=C(C)C=CCCl + O → CC(C)(O)C=CCCl	-8.4
C=C(C)C=CCCl + [H][H] → CC(C)C=CCCl	-24.8
C=C(C)C=CCCl + Br → C=C(C)CC(Br)CCl	-13.6
C=C(C)C=CCN(C)C + O → CN(C)CC=CC(C)(C)O	-8.5
C=C(C)C=CCN(C)C + C=CC=C → CN(C)CC=CC1(C)CC=CCC1	-34.2
C=C(C)C=CCN(C)C + C → C=CC(=C)C + CCN(C)C	5.6
C=C(C)C=CCN(C)C + Cl → CC(C=CCN(C)C)CCl	-9.1
C=C(C)C=CCS + C=CC=C → CC1(C=CCS)CC=CCC1	-34.8
C=C(C)C=CCS + Cl → C=C(C)C(Cl)CCS	-11.0
C=C(C)C=CCS + ClCl → C=C(C=CCS)CCl + Cl	-26.5
C=C(C)C=CCS + C → C=CC(=C)C + CCS	5.4
C=C(C)CC=CC(=O)OC + ClCl → C=C(C)C(Cl)C=CC(=O)OC + Cl	-28.7
C=C(C)CC=CC(=O)OC + ClCl → C=C(C)CC=CC(=O)OCCl + Cl	-27.9
C=C(C)CC=CC(=O)OC + O → C=C(C)CCC(O)C(=O)OC	-8.5
C=C(C)CC=CC(=O)OC + C=CC=C → COC(=O)C=CCC1(C)CC=CCC1	-39.0